Calculated conformers of C[Si](C)(CC(=O)O)[C@@]1(C#N)[C@@H](F)SC[C@H](NOCO)[C@@H]1F (isolated molecules, atoms numbered as in the SMILES, hydrogens last, ±0.4 kJ/mol)

| conformer | shape | energy above the lowest (kJ/mol) |
| --- | --- | --- |
| 1 | C1-Si2-C4-C5 51°; Si2-C4-C5-O6 74°; C4-C5-O7-H30 178°; C1-Si2-C8-C9 157°; C14-C15-N16-O17 62°; Si2 on C8 equatorial; C9 on C8 axial; F12 on C11 axial; N16 on C15 axial; F21 on C20 equatorial | 0.00 |
| 2 | C1-Si2-C4-C5 171°; Si2-C4-C5-O6 103°; C4-C5-O7-H30 179°; C1-Si2-C8-C9 41°; C14-C15-N16-O17 160°; Si2 on C8 equatorial; C9 on C8 axial; F12 on C11 axial; N16 on C15 axial; F21 on C20 equatorial | 0.32 |
| 3 | C1-Si2-C4-C5 -59°; Si2-C4-C5-O6 63°; C4-C5-O7-H30 166°; C1-Si2-C8-C9 -170°; C14-C15-N16-O17 174°; Si2 on C8 axial; C9 on C8 equatorial; F12 on C11 equatorial; N16 on C15 equatorial; F21 on C20 axial; hydrogen bond O7-H···O17 2.26 Å | 2.74 |
| 4 | C1-Si2-C4-C5 55°; Si2-C4-C5-O6 80°; C4-C5-O7-H30 178°; C1-Si2-C8-C9 -82°; C14-C15-N16-O17 62°; Si2 on C8 equatorial; C9 on C8 axial; F12 on C11 axial; N16 on C15 axial; F21 on C20 equatorial | 2.96 |
| 5 | C1-Si2-C4-C5 -27°; Si2-C4-C5-O6 91°; C4-C5-O7-H30 178°; C1-Si2-C8-C9 -177°; C14-C15-N16-O17 56°; Si2 on C8 axial; C9 on C8 equatorial; F12 on C11 equatorial; N16 on C15 equatorial; F21 on C20 axial | 6.89 |